Computed electron affinities of radicals (isolated molecules, 298.15 K, from a machine-learned potential, ±2 kJ/mol):

radical	anion	electron affinity (kJ/mol)
CS(=O)(=O)C1CCN([S])C1	CS(=O)(=O)C1CCN([S-])C1	184.2
CS(=O)(=O)[C]1CCN(S)C1	CS(=O)(=O)[C-]1CCN(S)C1	204.2
[CH2]S(=O)(=O)C1CCN(S)C1	[CH2-]S(=O)(=O)C1CCN(S)C1	238.7